Conformers (computed, gas phase, atoms numbered as in the SMILES, hydrogens last, machine-learned potential, ±0.1 kcal/mol)

CC(=O)C[C@@H]1C(=O)NC(=O)[C@@H]1C1CCC1

| conformer | shape | relative energy (kcal/mol) |
| --- | --- | --- |
| 1 | C1-C2-C4-C5 -177°; C2-C4-C5-C6 -165°; C9-C11-C12-C13 166° | 0.00 |
| 2 | C1-C2-C4-C5 176°; C2-C4-C5-C6 56°; C9-C11-C12-C13 170° | 1.22 |
| 3 | C1-C2-C4-C5 -173°; C2-C4-C5-C6 -158°; C9-C11-C12-C13 162° | 1.39 |
| 4 | C1-C2-C4-C5 136°; C2-C4-C5-C6 -71°; C9-C11-C12-C13 167° | 1.50 |
| 5 | C1-C2-C4-C5 175°; C2-C4-C5-C6 54°; C9-C11-C12-C13 -41° | 2.18 |

CC(=O)C[C@@H]1C(=O)NC(=O)[C@H]1C1CCC1

| conformer | shape | relative energy (kcal/mol) |
| --- | --- | --- |
| 1 | C1-C2-C4-C5 -177°; C2-C4-C5-C6 57°; C9-C11-C12-C13 -68° | 0.00 |
| 2 | C1-C2-C4-C5 -177°; C2-C4-C5-C6 57°; C9-C11-C12-C13 -60° | 0.25 |
| 3 | C1-C2-C4-C5 -179°; C2-C4-C5-C6 -172°; C9-C11-C12-C13 -58° | 0.56 |
| 4 | C1-C2-C4-C5 -176°; C2-C4-C5-C6 58°; C9-C11-C12-C13 -173° | 0.89 |
| 5 | C1-C2-C4-C5 -176°; C2-C4-C5-C6 56°; C9-C11-C12-C13 -57° | 1.30 |

FC(F)(F)O[C@@H](c1nnns1)[C@H]1CCOC1

| conformer | shape | relative energy (kcal/mol) |
| --- | --- | --- |
| 1 | F1-C2-O5-C6 -176°; C2-O5-C6-C7 94°; O5-C6-C7-N8 -156°; O5-C6-C12-C13 59° | 0.00 |
| 2 | F1-C2-O5-C6 -178°; C2-O5-C6-C7 101°; O5-C6-C7-N8 -173°; O5-C6-C12-C13 -58° | 0.39 |
| 3 | F1-C2-O5-C6 -176°; C2-O5-C6-C7 92°; O5-C6-C7-N8 -151°; O5-C6-C12-C13 66° | 0.86 |
| 4 | F1-C2-O5-C6 -176°; C2-O5-C6-C7 106°; O5-C6-C7-N8 123°; O5-C6-C12-C13 56° | 1.22 |
| 5 | F1-C2-O5-C6 -176°; C2-O5-C6-C7 98°; O5-C6-C7-N8 76°; O5-C6-C12-C13 64° | 1.37 |

C#CC(O)(O)CC(F)(F)F

| conformer | shape | relative energy (kcal/mol) |
| --- | --- | --- |
| 1 | C2-C3-O4-H12 176°; C2-C3-O5-H13 58°; C2-C3-C6-C7 174°; C3-C6-C7-F8 47° | 0.00 |
| 2 | C2-C3-O4-H12 -46°; C2-C3-O5-H13 31°; C2-C3-C6-C7 60°; C3-C6-C7-F8 63° | 1.66 |
| 3 | C2-C3-O4-H12 -43°; C2-C3-O5-H13 44°; C2-C3-C6-C7 -180°; C3-C6-C7-F8 62° | 2.96 |
| 4 | C2-C3-O4-H12 168°; C2-C3-O5-H13 -166°; C2-C3-C6-C7 -180°; C3-C6-C7-F8 -60° | 3.44 |

CO[C@H]1CC[C@@H](Oc2cccc3c2CCNC3)CC1

| conformer | shape | relative energy (kcal/mol) |
| --- | --- | --- |
| 1 | C1-O2-C3-C4 -61°; C5-C6-O7-C8 -175°; C6-O7-C8-C9 22°; O2 on C3 equatorial; O7 on C6 axial | 0.00 |
| 2 | C1-O2-C3-C4 70°; C5-C6-O7-C8 -167°; C6-O7-C8-C9 9°; O2 on C3 equatorial; O7 on C6 axial | 1.64 |
| 3 | C1-O2-C3-C4 79°; C5-C6-O7-C8 -163°; C6-O7-C8-C9 1° | 3.07 |
| 4 | C1-O2-C3-C4 79°; C5-C6-O7-C8 -163°; C6-O7-C8-C9 2° | 3.08 |
| 5 | C1-O2-C3-C4 79°; C5-C6-O7-C8 -162°; C6-O7-C8-C9 -1° | 3.18 |

CO[C@H]1CC[C@H](Oc2cccc3c2CCNC3)CC1

| conformer | shape | relative energy (kcal/mol) |
| --- | --- | --- |
| 1 | C1-O2-C3-C4 165°; C5-C6-O7-C8 162°; C6-O7-C8-C9 -3°; O2 on C3 equatorial; O7 on C6 equatorial | 0.00 |
| 2 | C1-O2-C3-C4 167°; C5-C6-O7-C8 78°; C6-O7-C8-C9 -100°; O2 on C3 equatorial; O7 on C6 equatorial | 1.69 |
| 3 | C1-O2-C3-C4 165°; C5-C6-O7-C8 159°; C6-O7-C8-C9 95°; O2 on C3 equatorial; O7 on C6 equatorial | 2.21 |
| 4 | C1-O2-C3-C4 174°; C5-C6-O7-C8 77°; C6-O7-C8-C9 5° | 4.53 |
| 5 | C1-O2-C3-C4 70°; C5-C6-O7-C8 -87°; C6-O7-C8-C9 73°; O2 on C3 equatorial; O7 on C6 equatorial | 4.65 |